## Isomers of C10H19OP, calculated (isolated molecules, 298.15 K, ±0.9 kJ/mol)

isomer	relative enthalpy (kJ/mol)
CP(C)[C@H]1CCC=C[C@@H]1CCO	1
CP(C)[C@H]1CCC=C[C@H]1CCO	0